Bond strengths, computed (gas phase, 298.15 K, machine-learned potential, ±2 kJ/mol):

CCCN=CCO:

bond: radicals formed; bond dissociation enthalpy (kJ/mol)
C-C: [CH2]C (ethyl radical) + [CH2]N=CCO; 330
C-N: [CH2]CC + [N]=CCO; 331
C-H: CCCN=C[CH]O + [H] (hydrogen atom); 331
C-O: [CH2]C=NCCC + [OH] (hydroxyl radical); 356
C-H: CC[CH]N=CCO + [H] (hydrogen atom); 366
C-C: [CH]=NCCC + [CH2]O; 373
C-C: [CH3] (methyl radical) + [CH2]CN=CCO; 379
C-H: CCCN=[C]CO + [H] (hydrogen atom); 414
C-H: C[CH]CN=CCO + [H] (hydrogen atom); 419
C-H: [CH2]CCN=CCO + [H] (hydrogen atom); 426
O-H: CCCN=CC[O] + [H] (hydrogen atom); 455

CN(C)C1COC(CN)C1:

C-N: [CH3] (methyl radical) + C[N]C1COC(CN)C1; 327
C-N: C[N]C + NCC1C[CH]CO1; 328
C-C: CN(C)C1C[CH]OC1 + [CH2]N; 334
C-N: [CH2]C1CC(N(C)C)CO1 + [NH2] (amino radical); 368
C-H: CN(C)[C]1COC(CN)C1 + [H] (hydrogen atom); 386
C-H: CN(C)C1COC([CH]N)C1 + [H] (hydrogen atom); 387
C-H: [CH2]N(C)C1COC(CN)C1 + [H] (hydrogen atom); 389
C-H: CN(C)C1CO[C](CN)C1 + [H] (hydrogen atom); 393
C-H: CN(C)C1[CH]OC(CN)C1 + [H] (hydrogen atom); 398
C-H: CN(C)C1[CH]C(CN)OC1 + [H] (hydrogen atom); 419
N-H: CN(C)C1COC(C[NH])C1 + [H] (hydrogen atom); 424

NCc1cc(N)n[nH]1:

C-N: [NH2] (amino radical) + [CH2]c1cc(N)n[nH]1; 309
C-H: N[CH]c1cc(N)n[nH]1 + [H] (hydrogen atom); 349
N-H: [NH]c1cc(CN)[nH]n1 + [H] (hydrogen atom); 375
N-H: NCC1=CC(N)=N[N]1 + [H] (hydrogen atom); 387
N-H: [NH]Cc1cc(N)n[nH]1 + [H] (hydrogen atom); 419
C-C: [CH2]N + Nc1c[c][nH]n1; 434
C-N: NCc1c[c]n[nH]1 + [NH2] (amino radical); 455
C-H: NCc1[c]c(N)n[nH]1 + [H] (hydrogen atom); 504

CSC(=O)CCC(=O)B(O)O:

C-S: C[S] + O=[C]CCC(=O)B(O)O; 313
C-C: [CH2]C(=O)SC + [CH2]C(=O)B(O)O; 323
C-S: [CH3] (methyl radical) + O=C([S])CCC(=O)B(O)O; 327
C-C: [CH2]CC(=O)SC + O=[C]B(O)O; 337
C-C: CS[C]=O + [CH2]CC(=O)B(O)O; 347
C-H: CSC(=O)C[CH]C(=O)B(O)O + [H] (hydrogen atom); 379
C-H: CSC(=O)[CH]CC(=O)B(O)O + [H] (hydrogen atom); 381
C-B: CSC(=O)CC[C]=O + O[B]O; 387
C-H: [CH2]SC(=O)CCC(=O)B(O)O + [H] (hydrogen atom); 397
O-H: CSC(=O)CCC(=O)B([O])O + [H] (hydrogen atom); 446
B-O: CSC(=O)CCC(=O)[B]O + [OH] (hydroxyl radical); 617